Deprotonation enthalpies (calculated, gas phase, 298.15 K, ±0.4 kcal/mol):

**CN=CCCO**

ion formed	atom	deprotonation enthalpy (kcal/mol)
CN=CCC[O-]	O	374.3

**Nc1c[nH]c(C=O)n1**

ion formed	atom	deprotonation enthalpy (kcal/mol)
Nc1c[n-]c(C=O)n1	N	339.4
[NH-]c1c[nH]c(C=O)n1	N	363.3